Reaction thermochemistry, computed (gas phase, 298.15 K, machine-learned potential, ±4 kJ/mol)

reaction,heat of reaction (kJ/mol)
COP(=O)(OC)Oc1ccc(F)cc1 + chlorine (ClCl) = COP(=O)(OC)Oc1ccc(F)cc1Cl + hydrogen chloride (Cl),-111.8
COP(=O)(OC)Oc1ccc(F)cc1 + chlorine (ClCl) = COP(=O)(OC)Oc1ccc(F)c(Cl)c1 + hydrogen chloride (Cl),-110.1